Bond strengths of [N-]=[N+]=CS (computed, gas phase, 298.15 K, machine-learned potential, ±0.4 kcal/mol)

bond	radicals formed	bond dissociation enthalpy (kcal/mol)
S-H	[N-]=[N+]=C[S] + [H]	67.4
C-S	[CH]=[N+]=[N-] + [SH]	71.8
C-H	[N-]=[N+]=[C]S + [H]	88.4